# Reaction thermochemistry (calculated, isolated molecules, 298.15 K, from a machine-learned potential, ±3 kJ/mol)

| reaction | ΔH (kJ/mol) |
| --- | --- |
| N#CN1CCOC(F)C1 + chlorine, ClCl = N#CN1CCOC(F)(Cl)C1 + hydrogen chloride, Cl | -128 |
| N#CN1CCOC(F)C1 + water, O = NC(=O)N1CCOC(F)C1 | -130 |